**Bond dissociation enthalpies (calculated, gas phase, 298.15 K, from a machine-learned potential, ±0.5 kcal/mol)**

CN(C)C(=O)CC1CCC1

| bond | radicals formed | bond dissociation enthalpy (kcal/mol) |
| --- | --- | --- |
| C-N | methyl radical, [CH3] + C[N]C(=O)CC1CCC1 | 88.2 |
| C-N | C[N]C + O=[C]CC1CCC1 | 89.9 |
| C-C | CN(C)[C]=O + [CH2]C1CCC1 | 84.2 |
| C-C | [CH2]C(=O)N(C)C + [CH]1CCC1 | 87.6 |
| C-H | [CH2]N(C)C(=O)CC1CCC1 + hydrogen atom, [H] | 93.2 |
| C-H | CN(C)C(=O)[CH]C1CCC1 + hydrogen atom, [H] | 94.1 |
| C-H | CN(C)C(=O)C[C]1CCC1 + hydrogen atom, [H] | 98.7 |
| C-H | CN(C)C(=O)CC1[CH]CC1 + hydrogen atom, [H] | 100.2 |
| C-H | CN(C)C(=O)CC1C[CH]C1 + hydrogen atom, [H] | 99.9 |

Oc1ccc2ccc(F)cc2n1

| bond | radicals formed | bond dissociation enthalpy (kcal/mol) |
| --- | --- | --- |
| C-O | hydroxyl radical, [OH] + Fc1ccc2cc[c]nc2c1 | 115.3 |
| C-F | Oc1ccc2cc[c]cc2n1 + fluorine atom, [F] | 126.6 |
| O-H | [O]c1ccc2ccc(F)cc2n1 + hydrogen atom, [H] | 98.4 |
| C-H | Oc1[c]cc2ccc(F)cc2n1 + hydrogen atom, [H] | 115.0 |
| C-H | Oc1c[c]c2ccc(F)cc2n1 + hydrogen atom, [H] | 113.1 |
| C-H | Oc1ccc2[c]cc(F)cc2n1 + hydrogen atom, [H] | 113.3 |
| C-H | Oc1ccc2c[c]c(F)cc2n1 + hydrogen atom, [H] | 115.7 |
| C-H | Oc1ccc2ccc(F)[c]c2n1 + hydrogen atom, [H] | 117.6 |

FC(F)C=CP

| bond | radicals formed | bond dissociation enthalpy (kcal/mol) |
| --- | --- | --- |
| C-F | fluorine atom, [F] + F[CH]C=CP | 103.6 |
| C-C | F[CH]F + [CH]=CP | 102.9 |
| C-P | [CH]=CC(F)F + [PH2] | 82.1 |
| C-H | F[C](F)C=CP + hydrogen atom, [H] | 89.1 |
| C-H | FC(F)[C]=CP + hydrogen atom, [H] | 111.3 |
| C-H | FC(F)C=[C]P + hydrogen atom, [H] | 103.8 |
| P-H | FC(F)C=C[PH] + hydrogen atom, [H] | 77.2 |

NC1CC(=O)N(Br)C1

| bond | radicals formed | bond dissociation enthalpy (kcal/mol) |
| --- | --- | --- |
| C-N | amino radical, [NH2] + O=C1C[CH]CN1Br | 85.4 |
| Br-N | NC1C[N]C(=O)C1 + bromine atom, [Br] | 54.2 |
| N-H | [NH]C1CC(=O)N(Br)C1 + hydrogen atom, [H] | 100.9 |
| C-H | N[C]1CC(=O)N(Br)C1 + hydrogen atom, [H] | 91.7 |
| C-H | NC1[CH]C(=O)N(Br)C1 + hydrogen atom, [H] | 95.7 |
| C-H | NC1[CH]N(Br)C(=O)C1 + hydrogen atom, [H] | 94.2 |

COCc1ccc(C)cc1

| bond | radicals formed | bond dissociation enthalpy (kcal/mol) |
| --- | --- | --- |
| C-O | methyl radical, [CH3] + Cc1ccc(C[O])cc1 | 83.7 |
| C-O | methoxy radical, C[O] + [CH2]c1ccc(C)cc1 | 72.7 |
| C-C | [CH2]OC + Cc1cc[c]cc1 | 99.2 |
| C-C | COCc1cc[c]cc1 + methyl radical, [CH3] | 103.3 |
| C-H | [CH2]OCc1ccc(C)cc1 + hydrogen atom, [H] | 96.4 |
| C-H | CO[CH]c1ccc(C)cc1 + hydrogen atom, [H] | 83.5 |
| C-H | COCc1[c]cc(C)cc1 + hydrogen atom, [H] | 112.7 |
| C-H | COCc1c[c]c(C)cc1 + hydrogen atom, [H] | 112.4 |
| C-H | [CH2]c1ccc(COC)cc1 + hydrogen atom, [H] | 89.3 |

CS(=O)(=O)c1ccc2c(S(C)(=O)=O)c[nH]c2c1

| bond | radicals formed | bond dissociation enthalpy (kcal/mol) |
| --- | --- | --- |
| C-S | methyl radical, [CH3] + CS(=O)(=O)c1c[nH]c2cc([S](=O)=O)ccc12 | 72.0 |
| C-S | C[S](=O)=O + CS(=O)(=O)c1c[nH]c2c[c]ccc12 | 84.0 |
| C-S | CS(=O)(=O)c1ccc2[c]c[nH]c2c1 + C[S](=O)=O | 91.4 |
| C-S | CS(=O)(=O)c1ccc2c([S](=O)=O)c[nH]c2c1 + methyl radical, [CH3] | 72.8 |
| C-H | [CH2]S(=O)(=O)c1ccc2c(S(C)(=O)=O)c[nH]c2c1 + hydrogen atom, [H] | 104.2 |
| C-H | CS(=O)(=O)c1[c]cc2c(S(C)(=O)=O)c[nH]c2c1 + hydrogen atom, [H] | 114.7 |
| C-H | CS(=O)(=O)c1c[c]c2c(S(C)(=O)=O)c[nH]c2c1 + hydrogen atom, [H] | 115.0 |
| C-H | [CH2]S(=O)(=O)c1c[nH]c2cc(S(C)(=O)=O)ccc12 + hydrogen atom, [H] | 104.1 |
| C-H | CS(=O)(=O)c1ccc2c(S(C)(=O)=O)[c][nH]c2c1 + hydrogen atom, [H] | 121.6 |
| N-H | CS(=O)(=O)C1=C[N]c2cc(S(C)(=O)=O)ccc21 + hydrogen atom, [H] | 99.0 |
| C-H | CS(=O)(=O)c1[c]c2[nH]cc(S(C)(=O)=O)c2cc1 + hydrogen atom, [H] | 115.9 |

[N-]=[N+]=NC=CCCl

| bond | radicals formed | bond dissociation enthalpy (kcal/mol) |
| --- | --- | --- |
| C-N | [N]=[N+]=[N-] + [CH]=CCCl | 86.7 |
| C-C | [CH]=CN=[N+]=[N-] + [CH2]Cl | 100.8 |
| C-Cl | [CH2]C=CN=[N+]=[N-] + chlorine atom, [Cl] | 66.2 |
| C-H | [N-]=[N+]=N[C]=CCCl + hydrogen atom, [H] | 108.6 |
| C-H | [N-]=[N+]=NC=[C]CCl + hydrogen atom, [H] | 111.8 |
| C-H | [N-]=[N+]=NC=C[CH]Cl + hydrogen atom, [H] | 81.1 |